Bond dissociation enthalpy by substituent, calculated (gas phase, 298.15 K, ±3 kJ/mol)

| substituent | molecule | product | bond dissociation enthalpy (kJ/mol) |
| --- | --- | --- | --- |
| 2-thienyl | O=CCC(Br)c1cccs1 | O=C[CH]C(Br)c1cccs1 + [H] | 378.2 |
| methylthio | CSC(Br)CC=O | CSC(Br)[CH]C=O + [H] | 378.5 |
| ethyl | CCC(Br)CC=O | CCC(Br)[CH]C=O + [H] | 379.1 |
| methyl | CC(Br)CC=O | CC(Br)[CH]C=O + [H] | 379.5 |
| H | O=CCCBr | O=C[CH]CBr + [H] | 379.7 |
| difluoromethyl | O=CCC(Br)C(F)F | O=C[CH]C(Br)C(F)F + [H] | 383.3 |
| trifluoromethoxy | O=CCC(Br)OC(F)(F)F | O=C[CH]C(Br)OC(F)(F)F + [H] | 386.4 |

| substituent | molecule | product | bond dissociation enthalpy (kJ/mol) |
| --- | --- | --- | --- |
| 4-methoxyphenyl | COc1ccc(-c2ccc(C(F)(F)F)s2)cc1 | COc1ccc(-c2[c]cc(C(F)(F)F)s2)cc1 + [H] | 484.5 |
| 4-methylphenyl | Cc1ccc(-c2ccc(C(F)(F)F)s2)cc1 | Cc1ccc(-c2[c]cc(C(F)(F)F)s2)cc1 + [H] | 484.6 |
| phenyl | FC(F)(F)c1ccc(-c2ccccc2)s1 | FC(F)(F)c1c[c]c(-c2ccccc2)s1 + [H] | 484.7 |
| 4-pyridyl | FC(F)(F)c1ccc(-c2ccncc2)s1 | FC(F)(F)c1c[c]c(-c2ccncc2)s1 + [H] | 484.9 |
| acetyl | CC(=O)c1ccc(C(F)(F)F)s1 | CC(=O)c1[c]cc(C(F)(F)F)s1 + [H] | 485.0 |
| ethyl | CCc1ccc(C(F)(F)F)s1 | CCc1[c]cc(C(F)(F)F)s1 + [H] | 485.3 |
| methyl | Cc1ccc(C(F)(F)F)s1 | Cc1[c]cc(C(F)(F)F)s1 + [H] | 485.5 |
| benzyl | FC(F)(F)c1ccc(Cc2ccccc2)s1 | FC(F)(F)c1c[c]c(Cc2ccccc2)s1 + [H] | 485.8 |
| hydroxymethyl | OCc1ccc(C(F)(F)F)s1 | OCc1[c]cc(C(F)(F)F)s1 + [H] | 485.8 |
| H | FC(F)(F)c1cccs1 | FC(F)(F)c1c[c]cs1 + [H] | 486.4 |
| acetoxy | CC(=O)Oc1ccc(C(F)(F)F)s1 | CC(=O)Oc1[c]cc(C(F)(F)F)s1 + [H] | 488.6 |
| methoxy | COc1ccc(C(F)(F)F)s1 | COc1[c]cc(C(F)(F)F)s1 + [H] | 489.1 |
| trifluoromethyl | FC(F)(F)c1ccc(C(F)(F)F)s1 | FC(F)(F)c1[c]cc(C(F)(F)F)s1 + [H] | 492.7 |
| methylsulfonyl | CS(=O)(=O)c1ccc(C(F)(F)F)s1 | CS(=O)(=O)c1[c]cc(C(F)(F)F)s1 + [H] | 493.4 |

| substituent | molecule | product | bond dissociation enthalpy (kJ/mol) |
| --- | --- | --- | --- |
| methylthio | CSC(NC(=O)c1ccccc1)N(C)C | CSC([N]C(=O)c1ccccc1)N(C)C + [H] | 423.4 |
| tert-butyl | CN(C)C(NC(=O)c1ccccc1)C(C)(C)C | CN(C)C([N]C(=O)c1ccccc1)C(C)(C)C + [H] | 435.0 |
| dimethylamino | CN(C)C(NC(=O)c1ccccc1)N(C)C | CN(C)C([N]C(=O)c1ccccc1)N(C)C + [H] | 439.0 |
| cyclopropyl | CN(C)C(NC(=O)c1ccccc1)C1CC1 | CN(C)C([N]C(=O)c1ccccc1)C1CC1 + [H] | 439.2 |
| isopropyl | CC(C)C(NC(=O)c1ccccc1)N(C)C | CC(C)C([N]C(=O)c1ccccc1)N(C)C + [H] | 439.9 |
| ethyl | CCC(NC(=O)c1ccccc1)N(C)C | CCC([N]C(=O)c1ccccc1)N(C)C + [H] | 440.8 |
| methyl | CC(NC(=O)c1ccccc1)N(C)C | CC([N]C(=O)c1ccccc1)N(C)C + [H] | 441.8 |
| acetoxy | CC(=O)OC(NC(=O)c1ccccc1)N(C)C | CC(=O)OC([N]C(=O)c1ccccc1)N(C)C + [H] | 443.5 |
| H | CN(C)CNC(=O)c1ccccc1 | CN(C)C[N]C(=O)c1ccccc1 + [H] | 443.6 |
| methoxy | COC(NC(=O)c1ccccc1)N(C)C | COC([N]C(=O)c1ccccc1)N(C)C + [H] | 443.8 |
| amino | CN(C)C(N)NC(=O)c1ccccc1 | CN(C)C(N)[N]C(=O)c1ccccc1 + [H] | 443.8 |
| aminomethyl | CN(C)C(CN)NC(=O)c1ccccc1 | CN(C)C(CN)[N]C(=O)c1ccccc1 + [H] | 443.9 |
| vinyl | C=CC(NC(=O)c1ccccc1)N(C)C | C=CC([N]C(=O)c1ccccc1)N(C)C + [H] | 444.2 |
| hydroxymethyl | CN(C)C(CO)NC(=O)c1ccccc1 | CN(C)C(CO)[N]C(=O)c1ccccc1 + [H] | 444.3 |
| trifluoromethyl | CN(C)C(NC(=O)c1ccccc1)C(F)(F)F | CN(C)C([N]C(=O)c1ccccc1)C(F)(F)F + [H] | 446.3 |
| methylsulfonyl | CN(C)C(NC(=O)c1ccccc1)S(C)(=O)=O | CN(C)C([N]C(=O)c1ccccc1)S(C)(=O)=O + [H] | 447.1 |
| ethynyl | C#CC(NC(=O)c1ccccc1)N(C)C | C#CC([N]C(=O)c1ccccc1)N(C)C + [H] | 448.0 |
| cyano | CN(C)C(C#N)NC(=O)c1ccccc1 | CN(C)C(C#N)[N]C(=O)c1ccccc1 + [H] | 449.7 |
| fluoro | CN(C)C(F)NC(=O)c1ccccc1 | CN(C)C(F)[N]C(=O)c1ccccc1 + [H] | 450.2 |
| formyl | CN(C)C(C=O)NC(=O)c1ccccc1 | CN(C)C(C=O)[N]C(=O)c1ccccc1 + [H] | 451.8 |
| hydroxy | CN(C)C(O)NC(=O)c1ccccc1 | CN(C)C(O)[N]C(=O)c1ccccc1 + [H] | 451.9 |
| nitro | CN(C)C(NC(=O)c1ccccc1)[N+](=O)[O-] | CN(C)C([N]C(=O)c1ccccc1)[N+](=O)[O-] + [H] | 451.9 |
| carboxy | CN(C)C(NC(=O)c1ccccc1)C(=O)O | CN(C)C([N]C(=O)c1ccccc1)C(=O)O + [H] | 452.4 |
| acetyl | CC(=O)C(NC(=O)c1ccccc1)N(C)C | CC(=O)C([N]C(=O)c1ccccc1)N(C)C + [H] | 453.1 |
| carbamoyl | CN(C)C(NC(=O)c1ccccc1)C(N)=O | CN(C)C([N]C(=O)c1ccccc1)C(N)=O + [H] | 453.1 |
| methoxycarbonyl | COC(=O)C(NC(=O)c1ccccc1)N(C)C | COC(=O)C([N]C(=O)c1ccccc1)N(C)C + [H] | 454.3 |
| acetamido | CC(=O)NC(NC(=O)c1ccccc1)N(C)C | CC(=O)NC([N]C(=O)c1ccccc1)N(C)C + [H] | 456.7 |